Computed bond dissociation enthalpies of C=CC(O)COC (gas phase, 298.15 K, ±1.8 kJ/mol):

bond  radicals formed                       bond dissociation enthalpy (kJ/mol)
C-H   [CH]=CC(O)COC + hydrogen atom, [H]    466
C-H   C=[C]C(O)COC + hydrogen atom, [H]     460
O-H   C=CC([O])COC + hydrogen atom, [H]     448
C-H   C=CC(O)[CH]OC + hydrogen atom, [H]    406
C-H   [CH2]OCC(O)C=C + hydrogen atom, [H]   405
C-C   vinyl radical, [CH]=C + COC[CH]O      404
C-O   [CH2]C(O)C=C + methoxy radical, C[O]  366
C-O   C=CC(O)C[O] + methyl radical, [CH3]   351
C-O   C=C[CH]COC + hydroxyl radical, [OH]   348
C-H   C=C[C](O)COC + hydrogen atom, [H]     338
C-C   C=C[CH]O + [CH2]OC                    289